Conformers, computed (isolated molecules, atoms numbered as in the SMILES, hydrogens last, ±0.4 kJ/mol)

O[C@H](/C=C\C(F)F)c1cccs1:

conformer: shape | energy above the lowest (kJ/mol)
1: H13-O1-C2-C3 84°; O1-C2-C3-C4 -12°; C3-C4-C5-F6 177°; O1-C2-C8-C9 93° | 0.00
2: H13-O1-C2-C3 81°; O1-C2-C3-C4 -9°; C3-C4-C5-F6 -69°; O1-C2-C8-C9 -94° | 1.45
3: H13-O1-C2-C3 167°; O1-C2-C3-C4 -6°; C3-C4-C5-F6 -117°; O1-C2-C8-C9 -110° | 1.72
4: H13-O1-C2-C3 159°; O1-C2-C3-C4 -19°; C3-C4-C5-F6 158°; O1-C2-C8-C9 75° | 2.87
5: H13-O1-C2-C3 170°; O1-C2-C3-C4 138°; C3-C4-C5-F6 143°; O1-C2-C8-C9 -140° | 5.46

O[C@H](/C=C\C1CCC1)CF:

1: H11-O1-C2-C3 174°; O1-C2-C3-C4 160°; C3-C4-C5-C6 -139°; O1-C2-C9-F10 -59° | 0.00
2: H11-O1-C2-C3 172°; O1-C2-C3-C4 153°; C3-C4-C5-C6 122°; O1-C2-C9-F10 -58° | 0.05
3: H11-O1-C2-C3 -51°; O1-C2-C3-C4 145°; C3-C4-C5-C6 -141°; O1-C2-C9-F10 -172° | 6.30
4: H11-O1-C2-C3 55°; O1-C2-C3-C4 75°; C3-C4-C5-C6 -126°; O1-C2-C9-F10 65° | 6.44
5: H11-O1-C2-C3 68°; O1-C2-C3-C4 141°; C3-C4-C5-C6 117°; O1-C2-C9-F10 62° | 7.33

O[C@H](/C=C\C1CCC1)c1ccc(C(F)(F)F)cc1:

1: H19-O1-C2-C3 -51°; O1-C2-C3-C4 130°; C3-C4-C5-C6 117°; O1-C2-C9-C10 -175°; C11-C12-C13-F14 -154° | 0.00
2: H19-O1-C2-C3 -50°; O1-C2-C3-C4 126°; C3-C4-C5-C6 114°; O1-C2-C9-C10 6°; C11-C12-C13-F14 -8° | 0.03
3: H19-O1-C2-C3 -53°; O1-C2-C3-C4 132°; C3-C4-C5-C6 -140°; O1-C2-C9-C10 -176°; C11-C12-C13-F14 -55° | 0.05
4: H19-O1-C2-C3 -37°; O1-C2-C3-C4 -65°; C3-C4-C5-C6 150°; O1-C2-C9-C10 177°; C11-C12-C13-F14 -89° | 5.50
5: H19-O1-C2-C3 -36°; O1-C2-C3-C4 -65°; C3-C4-C5-C6 150°; O1-C2-C9-C10 -4°; C11-C12-C13-F14 7° | 5.60

O[C@H](/C=C/[C@H]1CO1)C1CCC1:

1: H12-O1-C2-C3 -52°; O1-C2-C3-C4 124°; C3-C4-C5-C6 -68°; O1-C2-C8-C9 -172° | 0.00
2: H12-O1-C2-C3 -50°; O1-C2-C3-C4 120°; C3-C4-C5-C6 -68°; O1-C2-C8-C9 -49° | 0.67
3: H12-O1-C2-C3 63°; O1-C2-C3-C4 3°; C3-C4-C5-C6 -70°; O1-C2-C8-C9 56° | 2.52
4: H12-O1-C2-C3 65°; O1-C2-C3-C4 6°; C3-C4-C5-C6 -69°; O1-C2-C8-C9 -63° | 4.55
5: H12-O1-C2-C3 73°; O1-C2-C3-C4 1°; C3-C4-C5-C6 -65°; O1-C2-C8-C9 175° | 6.38

O[C@H](/C=C/[C@@H]1CO1)C1CCC1:

1: H12-O1-C2-C3 64°; O1-C2-C3-C4 6°; C3-C4-C5-C6 -152°; O1-C2-C8-C9 -63° | 0.00
2: H12-O1-C2-C3 -62°; O1-C2-C3-C4 -8°; C3-C4-C5-C6 70°; O1-C2-C8-C9 -68° | 1.49
3: H12-O1-C2-C3 -58°; O1-C2-C3-C4 -13°; C3-C4-C5-C6 70°; O1-C2-C8-C9 175° | 4.82
4: H12-O1-C2-C3 -60°; O1-C2-C3-C4 -11°; C3-C4-C5-C6 69°; O1-C2-C8-C9 -67° | 4.87
5: H12-O1-C2-C3 -55°; O1-C2-C3-C4 121°; C3-C4-C5-C6 -35°; O1-C2-C8-C9 55° | 7.18

O[C@H](/C=C\[C@H]1CO1)C1CCC1:

1: H12-O1-C2-C3 -70°; O1-C2-C3-C4 84°; C3-C4-C5-C6 -100°; O1-C2-C8-C9 -53°; hydrogen bond O1-H···O7 2.08 Å | 0.00
2: H12-O1-C2-C3 -70°; O1-C2-C3-C4 85°; C3-C4-C5-C6 -101°; O1-C2-C8-C9 -174°; hydrogen bond O1-H···O7 2.10 Å | 0.41
3: H12-O1-C2-C3 -60°; O1-C2-C3-C4 32°; C3-C4-C5-C6 -64°; O1-C2-C8-C9 -169°; hydrogen bond O1-H···O7 1.80 Å | 4.85
4: H12-O1-C2-C3 73°; O1-C2-C3-C4 -26°; C3-C4-C5-C6 -114°; O1-C2-C8-C9 -168°; hydrogen bond O1-H···O7 1.95 Å | 4.98
5: H12-O1-C2-C3 62°; O1-C2-C3-C4 -13°; C3-C4-C5-C6 -122°; O1-C2-C8-C9 -48°; hydrogen bond O1-H···O7 1.93 Å | 5.32